# Heart of single atoms of H, O and S, H6S7O7, calculated

Start (Å):
S (-0.07, 1.55, 0.07); O (0.59, 2.84, 0.01); H (1.95, 3.57, -0.09); S (3.34, 3.48, 0.13); O (4.45, 2.66, 0.03); H (4.92, 1.09, 0.02); S (4.40, -0.27, -0.01); O (3.54, -1.42, -0.06); H (2.39, -2.38, -0.03); S (1.21, -3.45, -0.10); O (0.34, -4.58, -0.03); H (-1.24, -3.40, 0.08); S (-2.43, -2.41, -0.04); O (-3.57, -1.52, 0.04); H (-4.37, -0.18, -0.05); S (-5.02, 1.13, 0.10); O (-4.48, 2.52, -0.09); H (-3.33, 3.48, 0.01); S (-1.94, 3.59, 0.03); O (-0.61, 2.86, 0.03)

Relaxed: HS2O2 and 5 HSO
Energy released: 678 kcal/mol, ±2%

Relaxed positions (Å):
S -0.11 1.11 -0.23
O 1.33 1.38 -0.26
H 2.35 3.41 -0.17
S 3.57 4.01 -0.15
O 4.54 2.87 -0.11
H 3.60 0.52 -0.02
S 4.86 0.01 0.18
O 4.64 -1.47 0.30
H 2.53 -3.06 0.42
S 1.97 -1.86 0.11
O 0.49 -2.13 0.11
H -1.91 -2.96 0.46
S -2.27 -1.65 0.52
O -3.75 -1.68 0.76
H -4.84 0.12 0.44
S -5.81 0.98 0.01
O -5.04 2.16 -0.54
H -2.73 2.37 -1.44
S -2.52 2.42 -0.12
O -0.82 2.60 -0.22

Heated to 2200 K, 1.5 ps at each temperature: H2S3O3 and 4 HSO

* * *

# House of single atoms of F and Li, Li8F8

Start (Å):
F (-3.86, 0.01, -0.01); Li (-2.08, -0.09, -0.00); F (-0.17, 0.01, -0.05); Li (1.58, -0.04, 0.06); F (3.32, -0.09, 0.10); Li (3.81, 1.33, 0.04); F (3.92, 3.17, -0.01); Li (3.94, 5.00, 0.01); F (2.77, 6.28, -0.06); Li (1.38, 7.61, 0.05); F (0.21, 8.86, 0.03); Li (-1.14, 7.90, 0.08); F (-2.50, 6.69, -0.03); Li (-3.60, 5.40, -0.01); F (-3.82, 3.61, 0.09); Li (-3.80, 1.72, -0.13)

Relaxed: Li8F8
Energy released: 193 kJ/mol, ±2%

Relaxed positions (Å):
F (-3.28, 0.75, -0.01); Li (-1.89, -0.21, 0.04); F (-0.28, -0.73, 0.09); Li (1.38, -0.45, 0.10); F (2.89, 0.31, 0.10); Li (3.89, 1.68, 0.07); F (4.41, 3.28, 0.03); Li (4.10, 4.94, 0.01); F (3.27, 6.42, -0.01); Li (1.89, 7.38, -0.02); F (0.28, 7.90, -0.02); Li (-1.39, 7.63, -0.02); F (-2.90, 6.86, -0.03); Li (-3.89, 5.50, -0.05); F (-4.42, 3.89, -0.06); Li (-4.10, 2.23, -0.04)

* * *

# Spider of single atoms of Br and K, K22Br16

Start (Å):
K (2.19, 2.84, -0.06); K (-0.83, 3.33, 0.06); K (-2.94, 1.36, 0.12); Br (-3.05, -1.42, 0.08); K (-0.81, -3.29, 0.02); K (2.13, -2.80, 0.08); Br (6.32, 2.54, 1.69); K (9.03, 3.83, 2.83); Br (11.08, 4.56, 0.28); K (13.23, 5.52, -2.33); K (2.63, 6.33, 1.66); Br (3.64, 9.09, 2.83); Br (4.50, 11.22, 0.25); K (5.41, 13.28, -2.42); K (-2.62, 6.25, 1.66); K (-3.84, 8.94, 2.82); K (-4.64, 11.01, 0.21); Br (-5.67, 13.14, -2.33); Br (-6.36, 2.58, 1.52); Br (-9.04, 3.67, 2.85); K (-11.19, 4.50, 0.35); K (-13.10, 5.29, -2.43); K (-6.33, -2.60, 1.51); K (-8.97, -3.86, 2.86); Br (-11.12, -4.67, 0.33); Br (-13.15, -5.58, -2.33); Br (-2.67, -6.31, 1.62); K (-3.59, -9.04, 2.84); K (-4.51, -11.14, 0.13); K (-5.38, -13.21, -2.31); Br (2.57, -6.25, 1.47); K (3.83, -8.99, 2.83); Br (4.66, -11.06, 0.29); Br (5.59, -13.17, -2.39); Br (6.21, -2.49, 1.57); K (9.03, -3.66, 2.73); K (11.07, -4.48, 0.17); Br (13.22, -5.32, -2.31)

Relaxed: K22Br16
Energy released: 3670 kJ/mol, ±2%

Heated to 2200 K, 1.5 ps at each temperature: K21Br16 and K

* * *

# Stick-man of single atoms of F and Li, Li10F10

Start (Å):
F 1.91 0.14 0.02
Li 0.98 1.76 0.03
F -1.06 1.73 -0.06
Li -1.96 0.02 -0.02
F -1.02 -1.68 0.03
Li 1.02 -1.73 -0.02
F -0.01 -3.91 -0.12
Li 0.14 -5.86 -0.02
F 0.05 -7.79 -0.04
Li -4.48 -0.10 0.01
F -3.14 -1.36 0.10
Li 1.36 -3.18 -0.01
F 2.94 -2.08 0.04
Li 4.58 -1.40 0.02
F -3.30 -13.09 0.02
Li -2.29 -11.55 -0.04
F -1.26 -10.06 0.09
Li 1.48 -10.17 0.10
F 2.34 -11.48 -0.06
Li 3.30 -13.06 -0.05

Relaxed: Li10F10
Energy released: 400 kcal/mol, ±2%

* * *

# Table of single atoms of Mg and O, Mg11O11

Start (Å):
O (-4.01, -2.64, 0.06); Mg (-1.93, -2.50, 0.09); O (-0.19, -2.51, 0.05); Mg (1.67, -2.56, -0.07); O (3.50, -2.66, -0.03); Mg (3.98, -1.10, 0.03); O (3.98, 0.72, 0.08); Mg (3.95, 2.65, -0.02); O (2.09, 2.57, 0.02); Mg (0.19, 2.64, -0.10); O (-1.71, 2.59, -0.07); Mg (-3.47, 2.60, 0.01); O (-3.99, 1.20, 0.03); Mg (-3.88, -0.70, -0.04); O (-3.80, -2.68, -1.91); Mg (-3.91, -2.62, -3.91); O (-3.85, 2.67, -1.91); Mg (-3.88, 2.70, -3.87); O (3.97, -2.63, -1.94); Mg (3.92, -2.55, -3.92); O (3.88, 2.59, -1.91); Mg (3.84, 2.57, -3.92)

Relaxed: Mg11O11
Energy released: 25.9 eV, ±2%

Relaxed positions (Å):
O (-3.12, -2.51, 1.25); Mg (-1.87, -3.07, -0.24); O (-0.21, -3.77, -0.31); Mg (1.51, -3.25, -0.29); O (2.60, -2.26, 1.09); Mg (3.35, -1.05, -0.18); O (3.38, 0.29, -1.48); Mg (2.52, 1.98, -1.50); O (2.15, 3.08, -0.06); Mg (0.49, 3.70, 0.03); O (-1.07, 3.41, -0.90); Mg (-2.62, 2.32, -0.95); O (-3.56, 0.84, -0.31); Mg (-3.62, -0.87, 0.40); O (-2.94, -1.78, -1.17); Mg (-2.85, -0.09, -1.98); O (-2.09, 1.48, -2.64); Mg (-0.49, 2.46, -2.54); O (2.83, -2.45, -1.42); Mg (2.90, -1.11, -2.74); O (1.28, 2.13, -3.02); Mg (1.72, 0.86, -4.33)

* * *

# Tree of single atoms of H and N, H8N4

Start (Å):
H -0.05 0.02 0.04
H -0.11 1.05 -0.01
H 0.02 1.90 -0.09
H 0.03 2.82 -0.07
H -0.02 3.62 -0.02
H -0.06 4.55 -0.02
N -2.00 1.98 -0.02
N -0.91 1.58 0.04
N 0.94 1.66 -0.04
N 1.93 1.96 0.15
H -1.28 3.77 -0.03
H 1.34 3.64 -0.10

Relaxed: 4 H2 (hydrogen) and 2 N2
Energy released: 2432 kJ/mol, ±2%

Relaxed positions (Å):
H -0.60 -2.99 -0.02
H -0.39 -2.28 -0.02
H -0.17 2.17 -0.34
H -0.13 2.90 -0.48
H 2.44 4.30 0.05
H -1.03 8.09 0.16
N -3.75 0.90 -0.01
N -2.71 0.55 0.11
N 2.34 0.46 -0.09
N 3.24 1.08 -0.06
H -1.66 8.46 0.10
H 2.26 4.92 0.42